Conformers (calculated, isolated molecules, atoms numbered as in the SMILES, hydrogens last, machine-learned potential, ±0.1 kcal/mol):

O=C(O)C[C@@H](F)Cc1ccc(Cl)cc1:

conformer  shape                                                                                   energy above the lowest (kcal/mol)
1          O1-C2-O3-H15 0°; O1-C2-C4-C5 -1°; C2-C4-C5-F6 172°; C4-C5-C7-C8 -48°; C5-C7-C8-C9 104°  0.00
2          O1-C2-O3-H15 0°; O1-C2-C4-C5 -4°; C2-C4-C5-F6 167°; C4-C5-C7-C8 176°; C5-C7-C8-C9 84°   0.63
3          O1-C2-O3-H15 1°; O1-C2-C4-C5 -68°; C2-C4-C5-F6 -58°; C4-C5-C7-C8 65°; C5-C7-C8-C9 -97°  0.71
4          O1-C2-O3-H15 0°; O1-C2-C4-C5 32°; C2-C4-C5-F6 69°; C4-C5-C7-C8 67°; C5-C7-C8-C9 71°     0.84
5          O1-C2-O3-H15 0°; O1-C2-C4-C5 31°; C2-C4-C5-F6 70°; C4-C5-C7-C8 -50°; C5-C7-C8-C9 107°   1.11

O=C(O)C[C@@H](F)Cc1ccco1:

conformer  shape                                                                                    energy above the lowest (kcal/mol)
1          O1-C2-O3-H13 0°; O1-C2-C4-C5 -9°; C2-C4-C5-F6 174°; C4-C5-C7-C8 -49°; C5-C7-C8-C9 -87°   0.00
2          O1-C2-O3-H13 0°; O1-C2-C4-C5 31°; C2-C4-C5-F6 69°; C4-C5-C7-C8 64°; C5-C7-C8-C9 -119°    0.46
3          O1-C2-O3-H13 1°; O1-C2-C4-C5 -60°; C2-C4-C5-F6 -59°; C4-C5-C7-C8 61°; C5-C7-C8-C9 -105°  0.61
4          O1-C2-O3-H13 0°; O1-C2-C4-C5 -3°; C2-C4-C5-F6 173°; C4-C5-C7-C8 -44°; C5-C7-C8-C9 108°   0.63
5          O1-C2-O3-H13 1°; O1-C2-C4-C5 -133°; C2-C4-C5-F6 59°; C4-C5-C7-C8 65°; C5-C7-C8-C9 -115°  0.85